# Deprotonation enthalpies, computed (gas phase, 298.15 K, ±2 kJ/mol)

## COC(=O)CC=C=COc1ccccc1

ion formed	atom	deprotonation enthalpy (kJ/mol)
COC(=O)[CH-]C=C=COc1ccccc1	C	1451

## COCC=C=CCC=O

ion formed	atom	deprotonation enthalpy (kJ/mol)
COCC=C=C[CH-]C=O	C	1449